Conformers, computed (gas phase, atoms numbered as in the SMILES, hydrogens last, ±0.1 kcal/mol):

**CC(=O)N[C@H]1C[C@@H]1c1ccc(C)cc1**

conformer	shape	ΔE (kcal/mol)
1	C1-C2-N4-C5 -175°; C2-N4-C5-C6 -144°; C6-C7-C8-C9 -140°	0.00
2	C1-C2-N4-C5 173°; C2-N4-C5-C6 74°; C6-C7-C8-C9 149°	1.01
3	C1-C2-N4-C5 -11°; C2-N4-C5-C6 78°; C6-C7-C8-C9 -32°	1.61
4	C1-C2-N4-C5 173°; C2-N4-C5-C6 73°; C6-C7-C8-C9 19°	1.92
5	C1-C2-N4-C5 9°; C2-N4-C5-C6 -149°; C6-C7-C8-C9 -117°	2.05

**COC(=O)c1ccc(N)nc1[C@H](C=O)CCc1cccc(O)c1**

conformer	shape	ΔE (kcal/mol)
1	C1-O2-C3-O4 -1°; O2-C3-C5-C6 -7°; C7-C8-N9-H29 164°; N10-C11-C12-C13 53°; C11-C12-C13-O14 -140°	0.00
2	C1-O2-C3-O4 0°; O2-C3-C5-C6 1°; C7-C8-N9-H29 -163°; N10-C11-C12-C13 -124°; C11-C12-C13-O14 35°	1.01
3	C1-O2-C3-O4 0°; O2-C3-C5-C6 -4°; C7-C8-N9-H29 166°; N10-C11-C12-C13 30°; C11-C12-C13-O14 -148°	4.11
4	C1-O2-C3-O4 1°; O2-C3-C5-C6 -176°; C7-C8-N9-H29 -23°; N10-C11-C12-C13 28°; C11-C12-C13-O14 -138°	4.16
5	C1-O2-C3-O4 -1°; O2-C3-C5-C6 -23°; C7-C8-N9-H29 23°; N10-C11-C12-C13 55°; C11-C12-C13-O14 139°	4.44